**Enthalpies of isomers of C12H18O2, calculated (gas phase, 298.15 K, machine-learned potential, ±1 kJ/mol)**

isomer,relative enthalpy (kJ/mol)
CCC[C@H](O)[C@@H](O)Cc1ccccc1,0.0
CCC[C@H](O)[C@H](O)Cc1ccccc1,6.2